**Conformers (calculated, gas phase, atoms numbered as in the SMILES, hydrogens last, ±0.4 kJ/mol)**

**C[C@H](C(=O)Nc1ccc2nc[nH]c2c1)C(=O)Nc1ccccn1**

conformer	shape	relative energy (kJ/mol)
1	C1-C2-C3-O4 91°; C2-C3-N5-C6 177°; C3-N5-C6-C7 178°; C1-C2-C15-O16 65°; C2-C15-N17-C18 178°; hydrogen bond N5-H···O16 1.94 Å	0.0
2	C1-C2-C3-O4 92°; C2-C3-N5-C6 177°; C3-N5-C6-C7 177°; C1-C2-C15-O16 63°; C2-C15-N17-C18 179°; hydrogen bond N5-H···O16 1.95 Å	0.0
3	C1-C2-C3-O4 161°; C2-C3-N5-C6 -178°; C3-N5-C6-C7 -179°; C1-C2-C15-O16 -2°; C2-C15-N17-C18 -179°; hydrogen bond N17-H···O4 2.08 Å	4.9
4	C1-C2-C3-O4 1°; C2-C3-N5-C6 177°; C3-N5-C6-C7 7°; C1-C2-C15-O16 -165°; C2-C15-N17-C18 178°; hydrogen bond N5-H···O16 2.01 Å	8.6
5	C1-C2-C3-O4 -59°; C2-C3-N5-C6 -178°; C3-N5-C6-C7 1°; C1-C2-C15-O16 -98°; C2-C15-N17-C18 -175°; hydrogen bond N17-H···O4 2.03 Å	12.6

**C[C@](C(=O)O)(n1cnc(O[C@@H](N)c2nnon2)n1)C(F)(F)F**

conformer	shape	relative energy (kJ/mol)
1	C1-C2-C3-O4 -116°; C2-C3-O5-H26 -180°; C1-C2-N6-C7 168°; N8-C9-O10-C11 178°; C9-O10-C11-N12 74°	0.0
2	C1-C2-C3-O4 -119°; C2-C3-O5-H26 180°; C1-C2-N6-C7 169°; N8-C9-O10-C11 -179°; C9-O10-C11-N12 174°	0.5
3	C1-C2-C3-O4 -119°; C2-C3-O5-H26 180°; C1-C2-N6-C7 170°; N8-C9-O10-C11 3°; C9-O10-C11-N12 -66°	3.8
4	C1-C2-C3-O4 -135°; C2-C3-O5-H26 179°; C1-C2-N6-C7 -153°; N8-C9-O10-C11 -175°; C9-O10-C11-N12 172°	4.6
5	C1-C2-C3-O4 98°; C2-C3-O5-H26 -7°; C1-C2-N6-C7 -126°; N8-C9-O10-C11 -12°; C9-O10-C11-N12 161°; hydrogen bond O5-H···N18 1.81 Å	6.9

**C[C@H](C(=O)O)C(C)(C)c1n[nH]nc1OC(=O)C1CCCCCC1**

conformer	shape	relative energy (kJ/mol)
1	C1-C2-C3-O4 -49°; C2-C3-O5-H28 179°; C1-C2-C6-C7 51°; C2-C6-C9-N10 120°; N12-C13-O14-C15 84°	0.0
2	C1-C2-C3-O4 129°; C2-C3-O5-H28 180°; C1-C2-C6-C7 50°; C2-C6-C9-N10 126°; N12-C13-O14-C15 86°	1.6
3	C1-C2-C3-O4 -49°; C2-C3-O5-H28 180°; C1-C2-C6-C7 49°; C2-C6-C9-N10 -17°; N12-C13-O14-C15 85°	2.0
4	C1-C2-C3-O4 -51°; C2-C3-O5-H28 180°; C1-C2-C6-C7 54°; C2-C6-C9-N10 118°; N12-C13-O14-C15 -85°	2.8
5	C1-C2-C3-O4 -52°; C2-C3-O5-H28 180°; C1-C2-C6-C7 170°; C2-C6-C9-N10 -9°; N12-C13-O14-C15 -81°	3.4